**Conformers (computed, gas phase, atoms numbered as in the SMILES, hydrogens last, ±0.004 eV)**

C#CC/C=C\OCC(N)=O

{"conformer": "1", "shape": "C2-C3-C4-C5 78°; C4-C5-O6-C7 -162°; C5-O6-C7-C8 83°; O6-C7-C8-N9 8°; C7-C8-N9-H18 179°", "relative_energy_ev": 0.000}
{"conformer": "2", "shape": "C2-C3-C4-C5 110°; C4-C5-O6-C7 160°; C5-O6-C7-C8 167°; O6-C7-C8-N9 -7°; C7-C8-N9-H18 -179°", "relative_energy_ev": 0.071}
{"conformer": "3", "shape": "C2-C3-C4-C5 135°; C4-C5-O6-C7 -159°; C5-O6-C7-C8 -171°; O6-C7-C8-N9 3°; C7-C8-N9-H18 -180°", "relative_energy_ev": 0.075}

C#CC/C=C\OCC=C

{"conformer": "1", "shape": "C2-C3-C4-C5 124°; C4-C5-O6-C7 -162°; C5-O6-C7-C8 79°; O6-C7-C8-C9 3°", "relative_energy_ev": 0.000}
{"conformer": "2", "shape": "C2-C3-C4-C5 129°; C4-C5-O6-C7 179°; C5-O6-C7-C8 -79°; O6-C7-C8-C9 -2°", "relative_energy_ev": 0.012}
{"conformer": "3", "shape": "C2-C3-C4-C5 -131°; C4-C5-O6-C7 167°; C5-O6-C7-C8 -69°; O6-C7-C8-C9 125°", "relative_energy_ev": 0.014}
{"conformer": "4", "shape": "C2-C3-C4-C5 134°; C4-C5-O6-C7 -163°; C5-O6-C7-C8 -175°; O6-C7-C8-C9 2°", "relative_energy_ev": 0.030}

C#CC/C=C/OCC=O

{"conformer": "1", "shape": "C2-C3-C4-C5 -1°; C4-C5-O6-C7 1°; C5-O6-C7-C8 70°; O6-C7-C8-O9 -163°", "relative_energy_ev": 0.000}
{"conformer": "2", "shape": "C2-C3-C4-C5 120°; C4-C5-O6-C7 0°; C5-O6-C7-C8 180°; O6-C7-C8-O9 180°", "relative_energy_ev": 0.020}
{"conformer": "3", "shape": "C2-C3-C4-C5 -119°; C4-C5-O6-C7 0°; C5-O6-C7-C8 -71°; O6-C7-C8-O9 167°", "relative_energy_ev": 0.020}
{"conformer": "4", "shape": "C2-C3-C4-C5 119°; C4-C5-O6-C7 0°; C5-O6-C7-C8 -72°; O6-C7-C8-O9 165°", "relative_energy_ev": 0.021}
{"conformer": "5", "shape": "C2-C3-C4-C5 -120°; C4-C5-O6-C7 -2°; C5-O6-C7-C8 78°; O6-C7-C8-O9 0°", "relative_energy_ev": 0.082}

C#CC/C=C/OCCC(C)=O

{"conformer": "1", "shape": "C2-C3-C4-C5 0°; C4-C5-O6-C7 0°; C5-O6-C7-C8 180°; O6-C7-C8-C9 -180°; C7-C8-C9-C10 -180°", "relative_energy_ev": 0.000}
{"conformer": "2", "shape": "C2-C3-C4-C5 119°; C4-C5-O6-C7 0°; C5-O6-C7-C8 179°; O6-C7-C8-C9 -180°; C7-C8-C9-C10 179°", "relative_energy_ev": 0.014}
{"conformer": "3", "shape": "C2-C3-C4-C5 -120°; C4-C5-O6-C7 0°; C5-O6-C7-C8 179°; O6-C7-C8-C9 -64°; C7-C8-C9-C10 116°", "relative_energy_ev": 0.024}
{"conformer": "4", "shape": "C2-C3-C4-C5 122°; C4-C5-O6-C7 1°; C5-O6-C7-C8 180°; O6-C7-C8-C9 58°; C7-C8-C9-C10 41°", "relative_energy_ev": 0.051}
{"conformer": "5", "shape": "C2-C3-C4-C5 -120°; C4-C5-O6-C7 -3°; C5-O6-C7-C8 -78°; O6-C7-C8-C9 180°; C7-C8-C9-C10 -179°", "relative_energy_ev": 0.056}